# Calculated heats of reaction (isolated molecules, 298.15 K, ±3 kJ/mol)

reaction,reaction enthalpy (kJ/mol)
N#CCC(=O)c1ccc(C#N)cc1 + C -> Cc1ccc(C#N)cc1 + N#CCC=O,34.2
N#CCC(=O)c1ccc(C#N)cc1 + O -> N#CCC(O)(O)c1ccc(C#N)cc1,-30.2
N#CCC(=O)c1ccc(C#N)cc1 + O -> N#CCC(=O)c1ccc(C(N)=O)cc1,-77.7
N#CCC(=O)c1ccc(C#N)cc1 + C -> C#N + CCC(=O)c1ccc(C#N)cc1,19.9